Relaxed molecules, calculated positions (Å). Atoms in no particular order

atom x y z
O1 -0.06 2.02 -1.50
C2 -0.48 0.28 0.12
H3 2.01 1.35 -0.56
N4 1.94 0.65 0.16
H5 0.61 -1.51 -0.58
H6 -1.40 0.43 0.70
H7 -2.29 -1.77 0.45
C8 -1.33 -2.05 0.03
Cl9 -1.18 -3.73 -0.32
C10 -0.34 -1.18 -0.18
H11 0.50 1.89 1.14
H12 0.78 0.30 1.85
C13 0.70 0.84 0.91
H14 2.74 0.76 0.77
H15 -1.51 0.66 -1.81
C16 -0.70 1.05 -1.17

Bonds of each atom but hydrogen, with their lengths:
O1: C16 1.21
C2: H6 1.10, C10 1.50, C13 1.53, C16 1.52
N4: H3 1.01, C13 1.46, H14 1.01
C8: H7 1.08, Cl9 1.72, C10 1.33
Cl9: C8 1.72
C10: C2 1.50, H5 1.08, C8 1.33
C13: C2 1.53, N4 1.46, H11 1.09, H12 1.09
C16: O1 1.21, C2 1.52, H15 1.10

Double bonds: O1=C16, C8=C10

SMILES: NC[C@@H](C=O)/C=C/Cl

Atoms in the order of the SMILES: N4, C13, C2, C16, O1, C10, C8, Cl9

---

atom x y z
C1 1.19 1.20 -1.92
O2 1.10 -0.21 -3.90
H3 -1.34 2.75 0.92
H4 -2.48 1.40 0.79
C5 -1.43 1.68 0.81
C6 -1.08 -2.10 3.30
C7 2.42 0.20 -4.22
N8 -0.61 -0.93 3.17
C9 -0.46 -2.96 4.35
H10 3.12 -0.07 -3.43
H11 2.18 1.56 -2.13
H12 -2.36 -0.07 -1.08
C13 -0.73 -0.16 -2.46
O14 0.08 1.53 2.69
H15 2.46 1.28 -4.38
C16 0.53 1.64 -0.77
O17 0.54 -2.40 5.03
O18 -0.84 -4.08 4.56
C19 -0.75 1.20 -0.46
C20 -1.37 0.29 -1.31
C21 0.56 0.29 -2.76
H22 -1.21 -0.86 -3.12
H23 0.68 -1.50 4.70
H24 2.68 -0.32 -5.13
H25 1.03 2.34 -0.12
C26 -0.76 1.05 2.00
H27 -1.90 -2.51 2.71
O28 -1.26 -0.23 2.16

Bonds of each atom but hydrogen, with their lengths:
C1: H11 1.07, C16 1.40, C21 1.39
O2: C7 1.42, C21 1.36
C5: H3 1.08, H4 1.09, C19 1.52, C26 1.50
C6: N8 1.27, C9 1.49, H27 1.09
C7: O2 1.42, H10 1.09, H15 1.09, H24 1.08
N8: C6 1.27, O28 1.39
C9: C6 1.49, O17 1.33, O18 1.20
C13: C20 1.39, C21 1.40, H22 1.08
O14: C26 1.19
C16: C1 1.40, C19 1.39, H25 1.08
O17: C9 1.33, H23 0.97
O18: C9 1.20
C19: C5 1.52, C16 1.39, C20 1.39
C20: H12 1.08, C13 1.39, C19 1.39
C21: C1 1.39, O2 1.36, C13 1.40
C26: C5 1.50, O14 1.19, O28 1.38
O28: N8 1.39, C26 1.38

Double bonds: C6=N8, C9=O18, O14=C26
Aromatic bonds: C1:C16, C1:C21, C13:C20, C13:C21, C16:C19, C19:C20

SMILES: COc1ccc(CC(=O)O/N=C/C(=O)O)cc1

Atoms in the order of the SMILES: C7, O2, C21, C13, C20, C19, C5, C26, O14, O28, N8, C6, C9, O18, O17, C16, C1